Distorted molecules: computed forces (eV/Å, ±0.009) and positions (Å); atoms in the order of the SMILES, hydrogens last

CS/C(CCC#N)=N\O:

Energy above the relaxed shape: 4.516 eV

C1: force (-0.931, 2.501, 1.001); at (-0.903, -2.228, 0.812)
S2: force (0.164, 2.057, -0.613); at (-1.625, -0.615, 0.469)
C3: force (3.669, 0.804, 2.396); at (-0.287, 0.545, 0.494)
C4: force (-3.542, 2.074, 0.340); at (-0.035, 1.567, -0.538)
C5: force (-3.205, -13.151, 7.834); at (0.228, 1.109, -1.946)
C6: force (8.111, -6.346, 2.216); at (1.395, 0.130, -2.025)
N7: force (-9.072, 7.286, -1.819); at (2.436, -0.714, -1.831)
N8: force (-3.342, -1.592, -2.823); at (0.649, 0.730, 1.479)
O9: force (3.612, -0.681, 4.155); at (0.313, -0.201, 2.428)
H10: force (-0.725, -1.249, 0.928); at (-0.812, -2.193, 1.870)
H11: force (2.158, -0.626, -1.627); at (0.073, -2.150, 0.508)
H12: force (-0.071, -1.938, 0.034); at (-1.641, -2.712, 0.234)
H13: force (0.156, -0.259, 0.070); at (0.701, 2.285, -0.183)
H14: force (2.341, -0.955, -0.966); at (-1.093, 2.173, -0.463)
H15: force (1.411, 1.057, 0.188); at (-0.691, 0.489, -2.273)
H16: force (2.377, 10.943, -8.939); at (0.387, 1.777, -2.478)
H17: force (-3.110, 0.075, -2.378); at (1.154, -0.198, 3.100)

C#CC/C(O)=C\OC:

Energy above the relaxed shape: 0.515 eV

C1: force (-0.039, 0.003, -0.063); at (-2.793, 0.902, -1.972)
C2: force (0.105, 0.140, 0.279); at (-2.107, 0.821, -0.984)
C3: force (-0.502, 2.563, 1.792); at (-1.203, 0.767, 0.166)
C4: force (-0.184, 0.175, 0.086); at (0.232, 0.778, -0.278)
O5: force (0.025, -0.022, 0.024); at (0.581, 1.672, -1.257)
C6: force (-0.005, -0.025, 0.033); at (1.185, 0.042, 0.293)
O7: force (-0.004, 0.028, -0.026); at (0.916, -0.725, 1.394)
C8: force (-0.002, -0.002, 0.008); at (1.690, -1.911, 1.432)
H9: force (0.006, -0.010, 0.003); at (-3.422, 0.959, -2.825)
H10: force (0.649, -3.003, -2.234); at (-1.436, 1.804, 0.935)
H11: force (-0.038, 0.161, 0.122); at (-1.384, -0.128, 0.759)
H12: force (-0.012, 0.006, -0.009); at (-0.169, 1.758, -1.855)
H13: force (-0.008, -0.011, -0.005); at (2.214, 0.087, -0.045)
H14: force (-0.001, 0.000, -0.002); at (1.444, -2.419, 2.359)
H15: force (0.017, -0.002, -0.004); at (2.756, -1.676, 1.420)
H16: force (-0.007, -0.004, -0.002); at (1.456, -2.558, 0.584)

NC[C@@](N)(O)c1ccccc1:

Energy above the relaxed shape: 10.749 eV

N1: force (-5.055, 7.377, -0.332); at (-2.099, -1.038, -0.821)
C2: force (10.286, -3.752, -4.730); at (-1.134, -1.770, -0.524)
C3: force (-0.480, -6.056, 0.224); at (0.285, -0.717, -0.922)
N4: force (-1.201, -2.167, -2.788); at (1.452, -1.673, -0.838)
O5: force (-2.994, 2.782, -3.730); at (0.071, -0.496, -2.206)
C6: force (-4.876, 0.625, -17.407); at (0.487, 0.298, 0.137)
C7: force (5.051, -5.231, 25.837); at (0.817, -0.063, 1.179)
C8: force (0.485, 1.699, -6.221); at (0.726, 0.937, 2.392)
C9: force (3.861, -5.604, 15.469); at (0.485, 2.415, 1.843)
C10: force (-2.004, 0.459, -9.718); at (0.231, 2.644, 0.683)
C11: force (-3.108, 6.336, -8.837); at (0.182, 1.523, -0.079)
H12: force (-0.130, 0.614, -0.189); at (-2.248, -0.359, -0.085)
H13: force (-4.481, -2.239, -0.675); at (-2.899, -1.507, -0.850)
H14: force (-0.353, 1.109, 0.837); at (-0.953, -2.630, -1.259)
H15: force (0.789, -1.637, 5.965); at (-0.671, -2.025, 0.288)
H16: force (0.029, 2.755, 3.141); at (1.328, -2.457, -1.713)
H17: force (0.792, 0.374, 0.031); at (2.207, -1.145, -1.237)
H18: force (3.175, -0.422, 1.529); at (-0.966, -0.363, -2.449)
H19: force (0.124, 1.250, -2.217); at (0.953, -1.071, 1.730)
H20: force (-0.497, 0.275, 0.011); at (1.231, 0.699, 3.324)
H21: force (-0.329, 0.936, -0.248); at (0.678, 3.052, 2.690)
H22: force (-0.292, 2.105, 0.056); at (0.103, 3.485, 0.091)
H23: force (1.210, -1.588, 3.993); at (-0.207, 1.900, -1.443)